Tautomeric equilibria (calculated, isolated molecules, 298.15 K, machine-learned potential, ±0.7 kcal/mol)

tautomer A: tautomer B | ΔH (A to B) (kcal/mol) | ΔG (A to B) (kcal/mol) | B at equilibrium (%)
COC(=O)C=C(O)c1cccc(C(C)(C)C)c1: COC(=O)CC(=O)c1cccc(C(C)(C)C)c1 | 1.5 | 0.9 | 18